**Effects of one substituent, computed (gas phase, 298.15 K, ±0.5 kcal/mol)**

Bond dissociation enthalpy:

{"substituent": "acetyl", "molecule": "CC(=O)c1ccncc1", "product": "CC(=O)c1[c]cncc1 + [H]", "bond_dissociation_enthalpy_kcal_per_mol": 112.4}
{"substituent": "phenyl", "molecule": "c1ccc(-c2ccncc2)cc1 ((4-pyridyl)benzene)", "product": "[c]1cnccc1-c1ccccc1 + [H]", "bond_dissociation_enthalpy_kcal_per_mol": 113.0}
{"substituent": "amino", "molecule": "Nc1ccncc1", "product": "Nc1[c]cncc1 + [H]", "bond_dissociation_enthalpy_kcal_per_mol": 113.7}
{"substituent": "methoxycarbonyl", "molecule": "COC(=O)c1ccncc1", "product": "COC(=O)c1[c]cncc1 + [H]", "bond_dissociation_enthalpy_kcal_per_mol": 114.3}
{"substituent": "carboxy", "molecule": "O=C(O)c1ccncc1", "product": "O=C(O)c1[c]cncc1 + [H]", "bond_dissociation_enthalpy_kcal_per_mol": 114.5}

{"substituent": "vinyl", "molecule": "C=Cc1cccc(C(=O)NC[N+](=O)[O-])c1", "product": "C=Cc1[c]ccc(C(=O)NC[N+](=O)[O-])c1 + [H]", "bond_dissociation_enthalpy_kcal_per_mol": 112.5}
{"substituent": "cyclopropyl", "molecule": "O=C(NC[N+](=O)[O-])c1cccc(C2CC2)c1", "product": "O=C(NC[N+](=O)[O-])c1cc[c]c(C2CC2)c1 + [H]", "bond_dissociation_enthalpy_kcal_per_mol": 113.1}
{"substituent": "amino", "molecule": "Nc1cccc(C(=O)NC[N+](=O)[O-])c1", "product": "Nc1[c]ccc(C(=O)NC[N+](=O)[O-])c1 + [H]", "bond_dissociation_enthalpy_kcal_per_mol": 113.5}
{"substituent": "hydroxy", "molecule": "O=C(NC[N+](=O)[O-])c1cccc(O)c1", "product": "O=C(NC[N+](=O)[O-])c1cc[c]c(O)c1 + [H]", "bond_dissociation_enthalpy_kcal_per_mol": 114.2}
{"substituent": "nitro", "molecule": "O=C(NC[N+](=O)[O-])c1cccc([N+](=O)[O-])c1", "product": "O=C(NC[N+](=O)[O-])c1cc[c]c([N+](=O)[O-])c1 + [H]", "bond_dissociation_enthalpy_kcal_per_mol": 116.0}

Deprotonation enthalpy:

{"substituent": "nitro", "molecule": "O=[N+]([O-])C1C=CC=C1", "product": "O=[N+]([O-])[c-]1cccc1", "deprotonation_enthalpy_kcal_per_mol": 321.4}
{"substituent": "methylsulfonyl", "molecule": "CS(=O)(=O)C1C=CC=C1", "product": "CS(=O)(=O)[c-]1cccc1", "deprotonation_enthalpy_kcal_per_mol": 330.4}
{"substituent": "methoxycarbonyl", "molecule": "COC(=O)C1C=CC=C1", "product": "COC(=O)[c-]1cccc1", "deprotonation_enthalpy_kcal_per_mol": 332.6}
{"substituent": "carbamoyl", "molecule": "NC(=O)C1C=CC=C1", "product": "NC(=O)[c-]1cccc1", "deprotonation_enthalpy_kcal_per_mol": 335.6}
{"substituent": "methylsulfinyl", "molecule": "CS(=O)C1C=CC=C1", "product": "CS(=O)[c-]1cccc1", "deprotonation_enthalpy_kcal_per_mol": 336.9}